## Electron affinities of radicals, calculated (gas phase, 298.15 K, ±0.02 eV)

radical,anion,electron affinity (eV)
O=C([C]1CCN1)c1ccccc1,O=C(c1ccccc1)[C-]1CCN1,1.307
O=C(c1ccccc1)C1CC[N]1,O=C(c1ccccc1)C1CC[N-]1,1.456
COC[N]c1cccc(C(C)C)c1,COC[N-]c1cccc(C(C)C)c1,1.876
C#CCC(=O)CNC([CH2])=O,C#CCC(=O)CNC([CH2-])=O,1.956
C#CCC(=O)[CH]NC(C)=O,C#CCC(=O)[CH-]NC(C)=O,1.996
C#C[CH]C(=O)CNC(C)=O,C#C[CH-]C(=O)CNC(C)=O,2.587
C#CCC(=O)C[N]C(C)=O,C#CCC(=O)C[N-]C(C)=O,3.231
[C]#CCC(=O)CNC(C)=O,[C-]#CCC(=O)CNC(C)=O,3.772